Calculated heats of reaction (gas phase, 298.15 K, from a machine-learned potential, ±0.02 eV)

reaction	reaction enthalpy (eV)	Gibbs energy of reaction (eV)
N#CC1CCCOCC1 + chlorine, ClCl -> N#CC1CCOCCC1Cl + hydrogen chloride, Cl	-1.225	-1.199
N#CC1CCOCN1 + water, O -> NC(=O)C1CCOCN1	-0.938	-0.437
N#CC1CCSCN1 + water, O -> NC(=O)C1CCSCN1	-0.942	-0.450